Computed proton affinities (gas phase, 298.15 K, ±0.5 kcal/mol):

**CC(C)CC(=O)N(C)CN**

ion formed: atom, proton affinity (kcal/mol)
CC(C)CC(=[OH+])N(C)CN: O, 226.3
CC(C)CC(=O)N(C)C[NH3+]: N, 224.4

**C=CCOC(=O)c1cccc(CO)c1**

C=CCOC(=[OH+])c1cccc(CO)c1: O, 208.4
C=CCOC(=O)c1cccc(C[OH2+])c1: O, 190.5
C=CC[OH+]C(=O)c1cccc(CO)c1: O, 188.2

**CC(C)C(Cc1ccc(N)cc1)=NO**

CC(C)C(Cc1ccc(N)cc1)=[NH+]O: N, 222.5
CC(C)C(Cc1ccc([NH3+])cc1)=NO: N, 213.3
CC(C)C(Cc1ccc(N)cc1)=N[OH2+]: O, 200.9

**COC1CC(OC(C)=O)C(=O)O1**

COC1CC(OC(C)=O)C(=[OH+])O1: O, 208.6
C[OH+]C1CC(OC(C)=O)C(=O)O1: O, 202.5
COC1CC(OC(C)=O)C(=O)[OH+]1: O, 184.2

**C=COC(=O)CC(F)(F)F**

C=COC(=[OH+])CC(F)(F)F: O, 187.7
C=C[OH+]C(=O)CC(F)(F)F: O, 168.0

**ONC1NC(Cl)CCS1**

O[NH2+]C1NC(Cl)CCS1: N, 215.4
ONC1[NH2+]C(Cl)CCS1: N, 213.3
ONC1NC(Cl)CC[SH+]1: S, 201.0

**C=CSC(C=C)OC(F)(F)F**

C=C[SH+]C(C=C)OC(F)(F)F: S, 191.6